Reaction enthalpies from bond strengths (computed, isolated molecules, 298.15 K, bond dissociation enthalpies in kJ/mol, machine-learned potential, ±2 kJ/mol)

CN(C)COCC=O + CCl → C + CN(C)COC(Cl)C=O: ΔH -30 kJ/mol
  broken: H-C in CN(C)COCC=O 347, C-Cl in CCl 350
  formed: H-C in C 438, C-Cl in CN(C)COC(Cl)C=O 289

O=[N+]([O-])CCBr + ClCl → O=[N+]([O-])CC(Cl)Br + Cl: ΔH -104 kJ/mol
  broken: C-H in O=[N+]([O-])CCBr 413, Cl-Cl in ClCl 242
  formed: C-Cl in O=[N+]([O-])CC(Cl)Br 328, H-Cl in Cl 431

COCCC(C)OC + F → COCCC(C)F + CO: ΔH 11 kJ/mol
  broken: C-O in COCCC(C)OC 364, F-H in F 570
  formed: C-F in COCCC(C)F 485, O-H in CO 438

CNC1CCCC1N + C → CN + CNC1CCCC1: ΔH 37 kJ/mol
  broken: N-C in CNC1CCCC1N 358, C-H in C 438
  formed: N-C in CN 352, C-H in CNC1CCCC1 407

CC(CN)CCC1CC1 + OO → CC(O)CCC1CC1 + NCO: ΔH -242 kJ/mol
  broken: C-C in CC(CN)CCC1CC1 335, O-O in OO 210
  formed: C-O in CC(O)CCC1CC1 400, C-O in NCO 387

CSCC=CC(C)(C)C + ClCl → CSCC=CC(C)(C)CCl + Cl: ΔH -120 kJ/mol
  broken: C-H in CSCC=CC(C)(C)C 428, Cl-Cl in ClCl 242
  formed: C-Cl in CSCC=CC(C)(C)CCl 359, H-Cl in Cl 431

COCC(=O)C1CCO1 + N → NC(=O)C1CCO1 + COC: ΔH -51 kJ/mol
  broken: C-C in COCC(=O)C1CCO1 331, N-H in N 449
  formed: C-N in NC(=O)C1CCO1 429, C-H in COC 402